## Heats of reaction (computed, gas phase, 298.15 K, from a machine-learned potential, ±1 kcal/mol)

reaction                                                                                           type                                                               heat of reaction (kcal/mol)
CC(C)(C)c1cc(Cl)nc(C(F)(F)F)n1 + Cl ⇌ CC(C)(C)c1ccnc(C(F)(F)F)n1 + ClCl                            reverse of the chlorination of the aromatic ring                   29.1
CC(C)(C)c1cc([N+](=O)[O-])nc(C(F)(F)F)n1 + O ⇌ CC(C)(C)c1ccnc(C(F)(F)F)n1 + O[N+](=O)[O-]          reverse of the nitration of the aromatic ring with nitric acid     25.4
CSc1ccc2cc(C)oc2c1 + Cc1ccccc1 ⇌ CSc1ccc2cc(Cc3ccccc3)oc2c1 + C                                    reverse of the exchange of groups with methane                     -3.1
CSc1cc([N+](=O)[O-])c2cc(Cc3ccccc3)oc2c1 + O ⇌ CSc1ccc2cc(Cc3ccccc3)oc2c1 + O[N+](=O)[O-]          reverse of the nitration of the aromatic ring with nitric acid     30.3
Cc1ccc(CCCl)cc1 + FC(F)F ⇌ FC(F)(F)c1ccc(CCCl)cc1 + C                                              reverse of the exchange of groups with methane                     -5.2
FC(F)(F)c1ccc(C(Cl)CCl)cc1 + Cl ⇌ FC(F)(F)c1ccc(CCCl)cc1 + ClCl                                    reverse of the chlorination of a saturated carbon                  28.2
CC(=O)OC(CO)NC(=O)c1ccc([N+](=O)[O-])cc1 + O ⇌ CC(=O)OC(CO)NC(=O)c1ccccc1 + O[N+](=O)[O-]          reverse of the nitration of the aromatic ring with nitric acid     27.3
CC(=O)OC(Cl)(CO)NC(=O)c1ccccc1 + Cl ⇌ CC(=O)OC(CO)NC(=O)c1ccccc1 + ClCl                            reverse of the chlorination of a saturated carbon                  27.3
N#CC(O)(CCC(=O)C(F)(F)F)c1cccs1 ⇌ O=C(CCC(=O)C(F)(F)F)c1cccs1 + C#N                                reverse of the addition of hydrogen cyanide to the carbonyl group  5.1
O=C(CCC(=O)C(F)(F)F)c1ccc([N+](=O)[O-])s1 + O ⇌ O=C(CCC(=O)C(F)(F)F)c1cccs1 + O[N+](=O)[O-]        reverse of the nitration of the aromatic ring with nitric acid     24.5
CC(O)c1cccc2cc(Cc3ccccc3)[nH]c12 ⇌ C=Cc1cccc2cc(Cc3ccccc3)[nH]c12 + O                              reverse of the addition of water to the C=C bond                   12.1
C=Cc1cccc2cc(Cc3cccc([N+](=O)[O-])c3)[nH]c12 + O ⇌ C=Cc1cccc2cc(Cc3ccccc3)[nH]c12 + O[N+](=O)[O-]  reverse of the nitration of the aromatic ring with nitric acid     30.3
NN1C(=O)NC(=O)C(Cl)C1=O + Cl ⇌ NN1C(=O)CC(=O)NC1=O + ClCl                                          reverse of the chlorination of a saturated carbon                  20.2
C=CC(CC#N)CC(C=C)c1ccc(C)cc1[N+](=O)[O-] + O ⇌ C=CC(CC#N)CC(C=C)c1ccc(C)cc1 + O[N+](=O)[O-]        reverse of the nitration of the aromatic ring with nitric acid     26.9
C=CC(CC#N)CC(c1ccc(C)cc1)C1CC=CCC1 ⇌ C=CC(CC#N)CC(C=C)c1ccc(C)cc1 + C=CC=C                         reverse of the Diels-Alder reaction with 1,3-butadiene             40.2